## Bond dissociation enthalpies (calculated, isolated molecules, 298.15 K, machine-learned potential, ±0.5 kcal/mol)

### CC(C)CC=CCO

bond: radicals formed; bond dissociation enthalpy (kcal/mol)
C-C: [CH3] (methyl radical) + C[CH]CC=CCO; 88.8
C-C: C[CH]C (isopropyl radical) + [CH2]C=CCO; 73.6
C-C: [CH2]C(C)C + [CH]=CCO; 101.5
C-C: [CH]=CCC(C)C + [CH2]O; 97.9
C-O: [CH2]C=CCC(C)C + [OH] (hydroxyl radical); 79.3
C-H: [CH2]C(C)CC=CCO + [H] (hydrogen atom); 101.7
C-H: C[C](C)CC=CCO + [H] (hydrogen atom); 97.3
C-H: CC(C)[CH]C=CCO + [H] (hydrogen atom); 86.6
C-H: CC(C)C[C]=CCO + [H] (hydrogen atom); 108.1
C-H: CC(C)CC=[C]CO + [H] (hydrogen atom); 109.9
C-H: CC(C)CC=C[CH]O + [H] (hydrogen atom); 80.2
O-H: CC(C)CC=CC[O] + [H] (hydrogen atom); 105.5

### NCC1CC1 (aminomethylcyclopropane)

C-N: [NH2] (amino radical) + [CH2]C1CC1; 83.0
C-C: [CH2]N + [CH]1CC1; 91.5
N-H: [NH]CC1CC1 + [H] (hydrogen atom); 99.7
C-H: N[CH]C1CC1 + [H] (hydrogen atom); 91.4
C-H: NC[C]1CC1 + [H] (hydrogen atom); 106.5
C-H: NCC1[CH]C1 + [H] (hydrogen atom); 108.8

### NC1CC(O)OC1=O

C-N: [NH2] (amino radical) + O=C1[CH]CC(O)O1; 81.9
C-O: NC1C[CH]OC1=O + [OH] (hydroxyl radical); 101.2
N-H: [NH]C1CC(O)OC1=O + [H] (hydrogen atom); 100.9
C-H: N[C]1CC(O)OC1=O + [H] (hydrogen atom); 81.1
C-H: NC1[CH]C(O)OC1=O + [H] (hydrogen atom); 102.4
C-H: NC1C[C](O)OC1=O + [H] (hydrogen atom); 97.9
O-H: NC1CC([O])OC1=O + [H] (hydrogen atom); 107.4